**Calculated proton affinities (isolated molecules, 298.15 K, from a machine-learned potential, ±0.5 kcal/mol)**

COCC=CC=CN

| ion formed | atom | proton affinity (kcal/mol) |
| --- | --- | --- |
| COCC=CC=C[NH3+] | N | 219.7 |

CP(C)C=CC=CO

| ion formed | atom | proton affinity (kcal/mol) |
| --- | --- | --- |
| C[PH+](C)C=CC=CO | P | 234.2 |

CP(C)C=CC=CS

| ion formed | atom | proton affinity (kcal/mol) |
| --- | --- | --- |
| C[PH+](C)C=CC=CS | P | 232.1 |
| CP(C)C=CC=C[SH2+] | S | 190.5 |

CSC=CC=CC(=O)O

| ion formed | atom | proton affinity (kcal/mol) |
| --- | --- | --- |
| CSC=CC=CC(O)=[OH+] | O | 209.0 |
| C[SH+]C=CC=CC(=O)O | S | 195.4 |